Geometry, calculated (isolated molecules, Å, at the energy minimum)

30
C12H15NO2
C -0.577 -1.495 -2.749
H 1.180 -1.739 2.295
H -2.079 1.652 0.508
H 2.792 0.163 2.831
H 1.186 -0.455 -3.354
C 0.922 0.343 1.748
H -2.376 -2.370 -1.996
H -0.744 1.536 2.514
C 0.378 -1.009 2.193
C 0.365 -0.484 -2.656
O 0.534 -2.422 -4.542
H -0.457 3.461 0.934
H -2.625 -0.650 -0.218
H 0.857 2.543 0.078
N -0.427 -2.513 -3.792
C -0.196 1.344 1.598
O -1.272 -3.395 -3.850
C 0.217 0.476 -1.663
H 2.361 1.827 2.417
H -0.118 -0.919 3.162
H 0.941 1.275 -1.599
C 1.962 0.863 2.734
C -0.851 0.427 -0.766
H -0.347 -1.398 1.477
H 1.402 0.218 0.774
C -1.661 -1.570 -1.887
C -0.056 2.499 0.654
C -1.040 1.405 0.335
H 1.517 0.992 3.722
C -1.787 -0.605 -0.902

Structure: CC(C)[C@H]1C[C@H]1c1ccc([N+](=O)[O-])cc1